# Electron affinities of radicals, calculated (gas phase, 298.15 K, ±0.02 eV)

radical	anion	electron affinity (eV)
[C]#CC(O)CC(F)F	[C-]#CC(O)CC(F)F	3.603
C#CC([O])CC(F)F	C#CC([O-])CC(F)F	2.760
N#C[CH]C(=O)C(=O)C#N	N#C[CH-]C(=O)C(=O)C#N	3.920
[S]C=CCCl	[S-]C=CCCl	2.563
CCC(=O)C(=O)[CH]Br	CCC(=O)C(=O)[CH-]Br	2.605